# Bond strengths (computed, gas phase, 298.15 K, some bonds left out, ±1.9 kJ/mol)

## Fc1nc(Br)no1

{"bond": "C-F", "radicals_formed": "[F] (fluorine atom) + Brc1n[c]on1", "bond_dissociation_enthalpy_kj_per_mol": 546.9}
{"bond": "C-Br", "radicals_formed": "Fc1n[c]no1 + [Br] (bromine atom)", "bond_dissociation_enthalpy_kj_per_mol": 350.5}

## CCC(C)CS

{"bond": "C-H", "radicals_formed": "[CH2]C(CC)CS + [H] (hydrogen atom)", "bond_dissociation_enthalpy_kj_per_mol": 425.5}
{"bond": "C-H", "radicals_formed": "[CH2]CC(C)CS + [H] (hydrogen atom)", "bond_dissociation_enthalpy_kj_per_mol": 422.5}
{"bond": "C-H", "radicals_formed": "C[CH]C(C)CS + [H] (hydrogen atom)", "bond_dissociation_enthalpy_kj_per_mol": 412.8}
{"bond": "C-H", "radicals_formed": "CC[C](C)CS + [H] (hydrogen atom)", "bond_dissociation_enthalpy_kj_per_mol": 398.4}
{"bond": "C-H", "radicals_formed": "CCC(C)[CH]S + [H] (hydrogen atom)", "bond_dissociation_enthalpy_kj_per_mol": 392.1}
{"bond": "C-C", "radicals_formed": "[CH3] (methyl radical) + [CH2]C(C)CS", "bond_dissociation_enthalpy_kj_per_mol": 374.5}
{"bond": "C-C", "radicals_formed": "CC[CH]CS + [CH3] (methyl radical)", "bond_dissociation_enthalpy_kj_per_mol": 364.0}
{"bond": "S-H", "radicals_formed": "CCC(C)C[S] + [H] (hydrogen atom)", "bond_dissociation_enthalpy_kj_per_mol": 362.4}
{"bond": "C-C", "radicals_formed": "[CH2]C (ethyl radical) + C[CH]CS", "bond_dissociation_enthalpy_kj_per_mol": 359.5}
{"bond": "C-C", "radicals_formed": "C[CH]CC + [CH2]S", "bond_dissociation_enthalpy_kj_per_mol": 342.1}
{"bond": "C-S", "radicals_formed": "[CH2]C(C)CC + [SH] (sulfanyl radical)", "bond_dissociation_enthalpy_kj_per_mol": 314.1}

## N#Cc1c[nH]c(=O)nc1N

{"bond": "C-C", "radicals_formed": "[C]#N + Nc1[c]c[nH]c(=O)n1", "bond_dissociation_enthalpy_kj_per_mol": 576.8}
{"bond": "C-H", "radicals_formed": "N#Cc1[c][nH]c(=O)nc1N + [H] (hydrogen atom)", "bond_dissociation_enthalpy_kj_per_mol": 474.3}
{"bond": "C-N", "radicals_formed": "N#Cc1[c]nc(=O)[nH]c1 + [NH2] (amino radical)", "bond_dissociation_enthalpy_kj_per_mol": 466.0}
{"bond": "N-H", "radicals_formed": "N#Cc1c[nH]c(=O)nc1[NH] + [H] (hydrogen atom)", "bond_dissociation_enthalpy_kj_per_mol": 460.7}
{"bond": "N-H", "radicals_formed": "N#CC1=C[N]C(=O)N=C1N + [H] (hydrogen atom)", "bond_dissociation_enthalpy_kj_per_mol": 436.3}

## COC#Cc1nnns1

{"bond": "C-C", "radicals_formed": "[C]#COC + [c]1nnns1", "bond_dissociation_enthalpy_kj_per_mol": 562.1}
{"bond": "C-O", "radicals_formed": "C[O] (methoxy radical) + [C]#Cc1nnns1", "bond_dissociation_enthalpy_kj_per_mol": 491.8}
{"bond": "C-H", "radicals_formed": "[CH2]OC#Cc1nnns1 + [H] (hydrogen atom)", "bond_dissociation_enthalpy_kj_per_mol": 422.8}